Computed electron affinities of radicals (isolated molecules, 298.15 K, ±2 kJ/mol)

radical	anion	electron affinity (kJ/mol)
CN=C([CH]C=O)c1ccc(C)cc1	CN=C([CH-]C=O)c1ccc(C)cc1	238.0
C=Cc1ccc2ccc([N]C(C)=O)cc2n1	C=Cc1ccc2ccc([N-]C(C)=O)cc2n1	278.0
[CH2]C(=O)Nc1ccc2ccc(C=C)nc2c1	C=Cc1ccc2ccc(NC([CH2-])=O)cc2n1	209.9
CC(C)(C)C[N]S(=O)(=O)CCc1ccccc1	CC(C)(C)C[N-]S(=O)(=O)CCc1ccccc1	296.9
CC(C)(C)CNS(=O)(=O)[CH]Cc1ccccc1	CC(C)(C)CNS(=O)(=O)[CH-]Cc1ccccc1	200.2
[NH]c1cccc(C(=O)NCS)c1	[NH-]c1cccc(C(=O)NCS)c1	199.8
Nc1cccc(C(=O)[N]CS)c1	Nc1cccc(C(=O)[N-]CS)c1	307.6
Nc1cccc(C(=O)NC[S])c1	Nc1cccc(C(=O)NC[S-])c1	246.5